## Computed electron affinities of radicals (gas phase, 298.15 K, ±0.6 kcal/mol)

radical: anion, electron affinity (kcal/mol)
- CSc1c(CCC2=C[N]C=C2)ccc2ocnc12: CSc1c(CCc2cc[n-]c2)ccc2ocnc12, 54.1
- NC(=O)c1cc([S])oc1Cc1ccccc1: NC(=O)c1cc([S-])oc1Cc1ccccc1, 57.6
- [NH]C(=O)c1cc(S)oc1Cc1ccccc1: [NH-]C(=O)c1cc(S)oc1Cc1ccccc1, 76.6